## Conformers of CC(C)(C/C=N\O)c1cncc2cccc(SCCO)c12, computed (gas phase, atoms numbered as in the SMILES, hydrogens last, from a machine-learned potential, ±0.4 kJ/mol)

conformer	shape	relative energy (kJ/mol)
1	C1-C2-C4-C5 -70°; C2-C4-C5-N6 -174°; C5-N6-O7-H31 -180°; C1-C2-C8-C9 17°; C15-C16-S17-C18 61°; hydrogen bond O20-H···O7 1.98 Å	0.00
2	C1-C2-C4-C5 -179°; C2-C4-C5-N6 109°; C5-N6-O7-H31 178°; C1-C2-C8-C9 96°; C15-C16-S17-C18 -62°	14.15
3	C1-C2-C4-C5 58°; C2-C4-C5-N6 96°; C5-N6-O7-H31 -174°; C1-C2-C8-C9 -21°; C15-C16-S17-C18 -77°	14.18
4	C1-C2-C4-C5 -79°; C2-C4-C5-N6 108°; C5-N6-O7-H31 178°; C1-C2-C8-C9 17°; C15-C16-S17-C18 65°	14.94
5	C1-C2-C4-C5 179°; C2-C4-C5-N6 107°; C5-N6-O7-H31 179°; C1-C2-C8-C9 -90°; C15-C16-S17-C18 103°	16.34